Isomers, computed (gas phase, 298.15 K)

C10H12N6O2 (±1.2 kJ/mol):

isomer: enthalpy above the lowest of these (kJ/mol)
CNc1c(/N=C(\O)c2nnno2)cnc(C)c1C: 0.0
CNc1c(/N=C(/O)c2nnno2)cnc(C)c1C: 20.0

C13H15ClS (±3 kJ/mol):

CS[C@@H]1C=CCC[C@@H]1c1ccc(Cl)cc1: 0.0
C=C[C@@H](Cc1ccccc1)S/C=C\CCl: 82.3
C=C[C@@H](S/C=C\CCl)c1ccc(C)cc1: 82.8
C=C[C@@H](S)C[C@@H](C=C)c1ccc(Cl)cc1: 83.6

C18H20N2O3 (±4 kJ/mol):

COC(=O)[C@@H]1C[C@H](NCc2ccc3cc(C=O)ccc3c2)CN1: 0.0
COC(=O)c1cnc2c(/N=C/[C@@H]3CCC[C@H]3OC)cccc2c1: 40.0

C3H8OSi (±1 kJ/mol):

O=CCC[SiH3]: 0.0
C=C(O)C[SiH3]: 16.2
O[C@@H]1C[C@@H]1[SiH3]: 75.1
[SiH3][C@@H]1CCO1: 114.2